Reaction energies (computed, isolated molecules, 298.15 K, machine-learned potential, ±0.6 kcal/mol)

reaction: type; ΔH (kcal/mol); ΔG (kcal/mol); log10 K
CS(=O)(=O)NCBr + ClCl (chlorine) ⇌ CS(=O)(=O)NC(Cl)Br + Cl (hydrogen chloride): chlorination of a saturated carbon; -23.9; -23.3; 17.1
CS(=O)(=O)NCBr + ClCl (chlorine) ⇌ O=S(=O)(CCl)NCBr + Cl (hydrogen chloride): chlorination of a saturated carbon; -23.2; -22.4; 16.5
CS(=O)(=O)NCBr + Cl (hydrogen chloride) ⇌ CS(=O)(=O)NCCl + Br (hydrogen bromide): exchange of bromine for chlorine; 1.9; 1.9; -1.4
CS(=O)(=O)NCBr + N (ammonia) ⇌ CS(=O)(=O)NCN + Br (hydrogen bromide): exchange of bromine for amino; 1.6; 2.2; -1.6
C=CCNC + Br (hydrogen bromide) ⇌ CNCC(C)Br: addition of hydrogen bromide to the C=C bond; -20.9; -10.0; 7.3
C=CCNC + C (methane) ⇌ C=CC (propene) + CNC (dimethylamine): exchange of groups with methane; 3.9; 2.1; -1.5
C=CCNC + Cl (hydrogen chloride) ⇌ CNCC(C)Cl: addition of hydrogen chloride to the C=C bond; -19.0; -8.2; 6.0
C=CCNC + O (water) ⇌ CNCC(C)O: addition of water to the C=C bond; -15.1; -3.5; 2.6
CN1CCOC(F)C1 + ClCl (chlorine) ⇌ CN1CC(F)OCC1Cl + Cl (hydrogen chloride): chlorination of a saturated carbon; -31.0; -30.9; 22.6
CN1CCOC(F)C1 + ClCl (chlorine) ⇌ CN1CC(F)OC(Cl)C1 + Cl (hydrogen chloride): chlorination of a saturated carbon; -28.8; -28.2; 20.7
CCc1nnc(S)[nH]1 + C (methane) ⇌ CC (ethane) + Cc1nnc(S)[nH]1: exchange of groups with methane; 2.3; 1.5; -1.1
CCc1nnc(S)[nH]1 + ClCl (chlorine) ⇌ Sc1nnc(CCCl)[nH]1 + Cl (hydrogen chloride): chlorination of a saturated carbon; -29.7; -28.7; 21.0
CCc1nnc(S)[nH]1 + ClCl (chlorine) ⇌ CC(Cl)c1nnc(S)[nH]1 + Cl (hydrogen chloride): chlorination of a saturated carbon; -29.3; -28.4; 20.8